# Acidities (computed, gas phase, 298.15 K, from a machine-learned potential, ±0.02 eV)

## COc1ccc(NC(=O)O)cc1

ion formed: atom; deprotonation enthalpy (eV)
COc1ccc(NC(=O)[O-])cc1: O; 14.681
COc1ccc([N-]C(=O)O)cc1: N; 15.021

## CP(C)N(CO)C(=O)O

CP(C)N(CO)C(=O)[O-]: O; 14.335